Calculated isomers (gas phase, 298.15 K)

C9H9BO3S (±1 kJ/mol):

| isomer | ΔH relative to the lowest isomer listed (kJ/mol) |
| --- | --- |
| C=C/C=C(/C(=O)B(O)O)c1cccs1 | 0.0 |
| C=C/C=C(\C(=O)B(O)O)c1cccs1 | 12.2 |

C22H28N2 (±4 kJ/mol):

| isomer | ΔH relative to the lowest isomer listed (kJ/mol) |
| --- | --- |
| c1ccc2c(c1)CC[C@H]1CC[C@H](CCC[C@@H]3Cc4cn[nH]c4C3)[C@@H]21 | 0.0 |
| c1ccc2cc(/N=N/[C@H]3CCC[C@@H]4CCCC[C@H]4CC3)ccc2c1 | 45.3 |
| C[C@H](c1ccc2ccnnc2c1)[C@H]1C[C@H]2CCCCC[C@]23CC[C@H]13 | 98.5 |

C7H9NO2S (±0.9 kJ/mol):

| isomer | ΔH relative to the lowest isomer listed (kJ/mol) |
| --- | --- |
| C[S@](=O)[C@H]1N[C@@H]1c1ccco1 | 0.0 |
| C[S@](=O)[C@@H]1N[C@H]1c1ccco1 | 2.5 |
| C[S@](=O)[C@H]1N[C@H]1c1ccco1 | 16.0 |
| C[S@](=O)[C@@H]1N[C@@H]1c1ccco1 | 17.3 |